A distorted molecule, calculated positions (Å) and forces (kJ/mol/Å, ±0.9). Atoms in the order of the SMILES, hydrogens last

# CP(C)/C=C/c1ccc(Cl)cc1

Energy above the relaxed shape: 352.5 kJ/mol

Positions:
C1 2.160 -1.306 2.706
P2 0.663 -1.942 2.049
C3 -0.524 -1.469 3.433
C4 0.310 -0.596 0.883
C5 -0.048 -0.855 -0.460
C6 -0.290 0.185 -1.376
C7 -0.495 -0.084 -2.845
C8 -0.835 0.814 -3.702
C9 -1.052 2.109 -3.420
Cl10 -1.357 3.196 -4.629
C11 -0.909 2.488 -2.100
C12 -0.457 1.591 -1.154
H13 2.476 -1.877 3.578
H14 1.885 -0.340 3.054
H15 2.968 -1.149 2.192
H16 -1.512 -1.900 3.155
H17 -0.183 -2.232 4.280
H18 -0.483 -0.545 3.703
H19 0.251 0.552 1.246
H20 0.134 -1.704 -0.722
H21 -0.396 -1.065 -3.034
H22 -0.883 0.576 -4.794
H23 -0.974 3.656 -1.805
H24 -0.434 1.917 -0.136

Forces:
C1 -271.7 -22.5 419.3
P2 -165.6 -52.2 -103.4
C3 69.5 -843.5 -83.1
C4 -133.1 187.2 -158.1
C5 31.7 939.8 674.8
C6 -144.5 291.9 -485.5
C7 127.9 -112.4 720.6
C8 -67.9 61.8 -574.8
C9 21.4 105.0 223.1
Cl10 -50.7 131.9 -129.8
C11 52.1 342.4 61.4
C12 -52.8 -187.6 123.5
H13 -16.8 -11.1 12.0
H14 -3.4 106.2 70.1
H15 410.8 31.9 -365.0
H16 49.7 84.8 8.6
H17 -57.3 182.0 -127.4
H18 0.7 543.7 167.6
H19 20.6 -260.0 -60.9
H20 132.2 -945.5 -334.1
H21 36.5 -310.8 -133.5
H22 -10.4 -15.9 102.2
H23 -6.0 -288.8 -68.6
H24 27.4 41.8 41.1